Computed conformers (gas phase, atoms numbered as in the SMILES, hydrogens last, machine-learned potential, ±0.1 kcal/mol)

CP(C)[C@H](C(F)F)[P@](C)c1ncsn1

conformer	shape	ΔE (kcal/mol)
1	C1-P2-C4-C5 -75°; P2-C4-C5-F6 49°; P2-C4-P8-C9 44°; C4-P8-C10-N11 -49°	0.00
2	C1-P2-C4-C5 -68°; P2-C4-C5-F6 -81°; P2-C4-P8-C9 43°; C4-P8-C10-N11 -49°	0.83
3	C1-P2-C4-C5 -74°; P2-C4-C5-F6 56°; P2-C4-P8-C9 25°; C4-P8-C10-N11 138°	1.13
4	C1-P2-C4-C5 24°; P2-C4-C5-F6 175°; P2-C4-P8-C9 48°; C4-P8-C10-N11 -49°	1.63
5	C1-P2-C4-C5 -66°; P2-C4-C5-F6 -172°; P2-C4-P8-C9 -156°; C4-P8-C10-N11 -50°	2.30

CP(C)[C@H](C(F)F)[P@@](C)c1ncsn1

conformer	shape	ΔE (kcal/mol)
1	C1-P2-C4-C5 93°; P2-C4-C5-F6 -62°; P2-C4-P8-C9 101°; C4-P8-C10-N11 -143°	0.00
2	C1-P2-C4-C5 -153°; P2-C4-C5-F6 80°; P2-C4-P8-C9 82°; C4-P8-C10-N11 54°	0.03
3	C1-P2-C4-C5 -153°; P2-C4-C5-F6 80°; P2-C4-P8-C9 83°; C4-P8-C10-N11 -155°	0.22
4	C1-P2-C4-C5 94°; P2-C4-C5-F6 65°; P2-C4-P8-C9 95°; C4-P8-C10-N11 55°	0.50
5	C1-P2-C4-C5 -151°; P2-C4-C5-F6 -50°; P2-C4-P8-C9 91°; C4-P8-C10-N11 50°	0.65

C=COB(OC)c1nc([N+](=O)[O-])n(C(=O)O)n1

conformer	shape	ΔE (kcal/mol)
1	C1-C2-O3-B4 -177°; C2-O3-B4-O5 1°; O3-B4-O5-C6 -178°; O3-B4-C7-N8 -171°; N8-C9-N10-O11 -89°; hydrogen bond O16-H···N17 2.02 Å	0.00
2	C1-C2-O3-B4 178°; C2-O3-B4-O5 0°; O3-B4-O5-C6 179°; O3-B4-C7-N8 -9°; N8-C9-N10-O11 85°	2.16
3	C1-C2-O3-B4 179°; C2-O3-B4-O5 1°; O3-B4-O5-C6 -176°; O3-B4-C7-N8 -159°; N8-C9-N10-O11 -83°	2.22
4	C1-C2-O3-B4 -180°; C2-O3-B4-O5 2°; O3-B4-O5-C6 -176°; O3-B4-C7-N8 -159°; N8-C9-N10-O11 -89°	3.39
5	C1-C2-O3-B4 -171°; C2-O3-B4-O5 177°; O3-B4-O5-C6 176°; O3-B4-C7-N8 -41°; N8-C9-N10-O11 -92°; hydrogen bond O16-H···N17 2.03 Å	3.55